**Reaction thermochemistry, computed (isolated molecules, 298.15 K, ±3 kJ/mol)**

{"reaction": "CNS(=O)(=O)CC(F)(F)F + methane, C → CC(F)(F)F + CNS(C)(=O)=O", "type": "exchange of groups with methane", "reaction_enthalpy_kj_per_mol": -24.5, "delta_g_kj_per_mol": -32.0, "log10_k": 5.6}
{"reaction": "CNS(=O)(=O)CC(F)(F)F + chlorine, ClCl → O=S(=O)(CC(F)(F)F)NCCl + hydrogen chloride, Cl", "type": "chlorination of a saturated carbon", "reaction_enthalpy_kj_per_mol": -129.8, "delta_g_kj_per_mol": -124.7, "log10_k": 21.8}
{"reaction": "CNS(=O)(=O)CC(F)(F)F + chlorine, ClCl → CNS(=O)(=O)C(Cl)C(F)(F)F + hydrogen chloride, Cl", "type": "chlorination of a saturated carbon", "reaction_enthalpy_kj_per_mol": -89.7, "delta_g_kj_per_mol": -85.6, "log10_k": 15.0}
{"reaction": "CNS(=O)(=O)CC(F)(F)F + methane, C → CCS(=O)(=O)NC + fluoroform, FC(F)F", "type": "exchange of groups with methane", "reaction_enthalpy_kj_per_mol": 5.5, "delta_g_kj_per_mol": -3.2, "log10_k": 0.6}
{"reaction": "CNS(=O)(=O)CC(N)=O + chlorine, ClCl → NC(=O)CS(=O)(=O)NCCl + hydrogen chloride, Cl", "type": "chlorination of a saturated carbon", "reaction_enthalpy_kj_per_mol": -125.7, "delta_g_kj_per_mol": -121.3, "log10_k": 21.3}
{"reaction": "CNS(=O)(=O)CC(N)=O + methane, C → CCS(=O)(=O)NC + formamide, NC=O", "type": "exchange of groups with methane", "reaction_enthalpy_kj_per_mol": 32.5, "delta_g_kj_per_mol": 20.5, "log10_k": -3.6}
{"reaction": "CNS(=O)(=O)CC(N)=O + chlorine, ClCl → CNS(=O)(=O)C(Cl)C(N)=O + hydrogen chloride, Cl", "type": "chlorination of a saturated carbon", "reaction_enthalpy_kj_per_mol": -95.0, "delta_g_kj_per_mol": -92.5, "log10_k": 16.2}
{"reaction": "CNS(=O)(=O)CC(N)=O + water, O → CNS(=O)(=O)CC(=O)O + ammonia, N", "type": "hydrolysis of the C(=O)-N bond", "reaction_enthalpy_kj_per_mol": 14.1, "delta_g_kj_per_mol": 14.1, "log10_k": -2.5}
{"reaction": "CNS(=O)(=O)CC1CC1 + chlorine, ClCl → O=S(=O)(CC1CC1)NCCl + hydrogen chloride, Cl", "type": "chlorination of a saturated carbon", "reaction_enthalpy_kj_per_mol": -128.5, "delta_g_kj_per_mol": -125.4, "log10_k": 22.0}
{"reaction": "CNS(=O)(=O)CC1CC1 + chlorine, ClCl → CNS(=O)(=O)CC1CC1Cl + hydrogen chloride, Cl", "type": "chlorination of a saturated carbon", "reaction_enthalpy_kj_per_mol": -116.9, "delta_g_kj_per_mol": -114.6, "log10_k": 20.1}
{"reaction": "CNS(=O)(=O)CC1CC1 + hydrogen, [H][H] → CNS(=O)(=O)CC(C)C", "type": "opening of the three-membered ring with hydrogen", "reaction_enthalpy_kj_per_mol": -154.6, "delta_g_kj_per_mol": -122.3, "log10_k": 21.4}
{"reaction": "CNS(=O)(=O)CC1CC1 + methane, C → methylcyclopropane, CC1CC1 + CNS(C)(=O)=O", "type": "exchange of groups with methane", "reaction_enthalpy_kj_per_mol": 16.8, "delta_g_kj_per_mol": 6.4, "log10_k": -1.1}
{"reaction": "CNS(=O)(=O)CCc1ccccc1 + chlorine, ClCl → CNS(=O)(=O)C(Cl)Cc1ccccc1 + hydrogen chloride, Cl", "type": "chlorination of a saturated carbon", "reaction_enthalpy_kj_per_mol": -114.5, "delta_g_kj_per_mol": -110.0, "log10_k": 19.3}
{"reaction": "CNS(=O)(=O)CCc1ccccc1 + nitric acid, O[N+](=O)[O-] → CNS(=O)(=O)CCc1ccc([N+](=O)[O-])cc1 + water, O", "type": "nitration of the aromatic ring with nitric acid", "reaction_enthalpy_kj_per_mol": -126.5, "delta_g_kj_per_mol": -120.5, "log10_k": 21.1}
{"reaction": "CNS(=O)(=O)CCc1ccccc1 + chlorine, ClCl → CNS(=O)(=O)CC(Cl)c1ccccc1 + hydrogen chloride, Cl", "type": "chlorination of a saturated carbon", "reaction_enthalpy_kj_per_mol": -127.3, "delta_g_kj_per_mol": -120.8, "log10_k": 21.2}
{"reaction": "CNS(=O)(=O)CCc1ccccc1 + nitric acid, O[N+](=O)[O-] → CNS(=O)(=O)CCc1cccc([N+](=O)[O-])c1 + water, O", "type": "nitration of the aromatic ring with nitric acid", "reaction_enthalpy_kj_per_mol": -127.9, "delta_g_kj_per_mol": -120.0, "log10_k": 21.0}
{"reaction": "CNS(=O)(=O)CCl + water, O → CNS(=O)(=O)CO + hydrogen chloride, Cl", "type": "exchange of chlorine for hydroxyl", "reaction_enthalpy_kj_per_mol": 7.1, "delta_g_kj_per_mol": 9.4, "log10_k": -1.6}
{"reaction": "CNS(=O)(=O)CCl + chlorine, ClCl → CNS(=O)(=O)C(Cl)Cl + hydrogen chloride, Cl", "type": "chlorination of a saturated carbon", "reaction_enthalpy_kj_per_mol": -95.6, "delta_g_kj_per_mol": -92.6, "log10_k": 16.2}
{"reaction": "CNS(=O)(=O)CCl + chlorine, ClCl → O=S(=O)(CCl)NCCl + hydrogen chloride, Cl", "type": "chlorination of a saturated carbon", "reaction_enthalpy_kj_per_mol": -125.6, "delta_g_kj_per_mol": -121.7, "log10_k": 21.3}
{"reaction": "CNS(=O)(=O)CN + chlorine, ClCl → CNS(=O)(=O)C(N)Cl + hydrogen chloride, Cl", "type": "chlorination of a saturated carbon", "reaction_enthalpy_kj_per_mol": -118.5, "delta_g_kj_per_mol": -113.8, "log10_k": 19.9}
{"reaction": "CNS(=O)(=O)CN + chlorine, ClCl → NCS(=O)(=O)NCCl + hydrogen chloride, Cl", "type": "chlorination of a saturated carbon", "reaction_enthalpy_kj_per_mol": -131.1, "delta_g_kj_per_mol": -125.8, "log10_k": 22.0}